Tautomers (computed, gas phase, 298.15 K, ±1.4 to 3 kJ/mol)

{"tautomer_a": "C=CC=C(C(=O)C(F)F)c1ccc(N)cc1", "tautomer_b": "C=CC=C(C(O)=C(F)F)c1ccc(N)cc1", "delta_h_a_to_b_kj_per_mol": 63.3, "delta_g_a_to_b_kj_per_mol": 63.4}
{"tautomer_a": "C=CC=C(C(=O)C(F)F)c1ccc(N)cc1", "tautomer_b": "C=CCC(=C1C=CC(=N)C=C1)C(O)=C(F)F", "delta_h_a_to_b_kj_per_mol": 156.9, "delta_g_a_to_b_kj_per_mol": 157.3}
{"tautomer_a": "C=CC=C(C(=O)C(F)F)c1ccc(N)cc1", "tautomer_b": "C=CCC(C(=O)C(F)F)=C1C=CC(=N)C=C1", "delta_h_a_to_b_kj_per_mol": 104.2, "delta_g_a_to_b_kj_per_mol": 104.7}
{"tautomer_a": "COc1cccc(NC(=O)CC(F)(F)F)c1", "tautomer_b": "COc1cccc(NC(O)=CC(F)(F)F)c1", "delta_h_a_to_b_kj_per_mol": 85.3, "delta_g_a_to_b_kj_per_mol": 85.3}
{"tautomer_a": "COc1cccc(NC(=O)CC(F)(F)F)c1", "tautomer_b": "COc1cccc(N=C(O)CC(F)(F)F)c1", "delta_h_a_to_b_kj_per_mol": 46.9, "delta_g_a_to_b_kj_per_mol": 48.1}
{"tautomer_a": "NC(=O)CSCO", "tautomer_b": "N=C(O)CSCO", "delta_h_a_to_b_kj_per_mol": 54.4, "delta_g_a_to_b_kj_per_mol": 53.1}
{"tautomer_a": "NC(=O)CSCO", "tautomer_b": "NC(O)=CSCO", "delta_h_a_to_b_kj_per_mol": 79.8, "delta_g_a_to_b_kj_per_mol": 81.6}